**Enthalpies of isomers of C10H11NO2, computed (isolated molecules, 298.15 K, machine-learned potential, ±0.2 kcal/mol)**

| isomer | ΔH relative to the lowest isomer listed (kcal/mol) |
| --- | --- |
| C#CC[C@@H]1C(=O)NC(=O)[C@H]1C(=C)C | 0.0 |
| C#CC[C@@H]1C(=O)NC(=O)[C@@H]1C(=C)C | 2.1 |